## Computed bonds broken and formed (gas phase, 298.15 K, bond dissociation enthalpies in kJ/mol, from a machine-learned potential, ±3 kJ/mol)

CS(=O)(=O)OCCCCc1ccccc1 + OO → O=S(=O)(O)OCCCCc1ccccc1 + CO; broken S-C in CS(=O)(=O)OCCCCc1ccccc1 327.4, O-O in OO 209.5; formed S-O in O=S(=O)(O)OCCCCc1ccccc1 400.7, C-O in CO 384.1; ΔH 536.9 - 784.8 = -247.9 kJ/mol